**Calculated geometry (gas phase, Å, at the energy minimum)**

24
C8H13NOS
S 0.1979 -2.2320 1.9803
C 1.4423 0.3954 -1.5682
H -0.4176 0.7819 -2.2734
H 1.3224 1.2831 0.4540
C -0.9894 -1.2407 -0.4143
H -2.0117 -0.9377 -0.1934
H 0.0835 -3.1472 -0.2550
C 0.0692 0.9735 2.0402
C 0.2383 1.2048 0.4953
C -0.2002 2.0585 -0.6723
H 0.2249 3.0624 -0.6568
O 1.2633 -0.6339 -0.5280
H -0.8859 -1.3991 -1.4867
H -1.5161 -3.1778 0.5113
C -0.2022 -0.5079 1.6525
H -1.2918 -0.5127 1.6795
N 0.3330 1.2903 -1.8324
H -1.2803 2.1445 -0.7860
H -0.7761 1.4104 2.5644
H 2.3150 0.9856 -1.2902
C -0.6300 -2.5759 0.3308
H 0.9862 1.2120 2.5704
C 0.0616 -0.2918 0.1618
H 1.6636 -0.1457 -2.4839
SMILES: C1NC[C@H]2C[C@@H]3SCC[C@@]23O1

26
C8H14N2OS
H 1.7815 -1.9228 -1.3634
C 1.2042 0.0582 -0.6696
N -0.7081 1.7133 -1.0132
C -0.2890 2.3412 0.2277
C -1.0958 -0.7206 -0.4976
H 1.9130 0.4157 -1.4177
S -0.6679 -2.8768 1.0295
H -0.5393 3.3988 0.1718
H -0.4212 -2.6054 -1.3373
H -2.0329 -0.8905 -1.0361
N 1.1535 2.2118 0.4321
H 1.4284 2.7515 1.2425
H -0.2705 0.1085 -2.2268
C -0.2018 -1.9749 -0.4782
H 1.7968 -1.7615 0.3849
C -0.2302 0.3437 -1.1595
O -1.3908 -0.3876 0.8510
H 2.5656 0.7286 0.8517
H -0.8589 1.8850 1.0406
H 0.9428 0.3482 1.4513
C 1.5018 0.8065 0.6255
H -1.8343 -1.3923 2.5578
C 1.2629 -1.4706 -0.5189
C -1.8433 -1.5487 1.4834
H -2.8463 -1.8157 1.1424
H -0.3201 2.2565 -1.7740
SMILES: C1NC[C@H]2C[C@H]3SCO[C@H]3[C@H]2N1

26
C8H14N2OS
H 2.3067 -0.2684 -0.1728
C -0.1169 1.7999 -0.3589
C -1.7435 -0.0119 -1.3832
H -1.1614 -3.2946 -1.0323
H -1.2548 -1.5763 -2.5904
H 0.5873 -2.4744 0.3329
N 0.2106 -1.8595 -0.3801
C -0.3450 0.4306 -0.9890
C 0.1837 -0.4928 0.0965
H -0.8474 1.9762 0.4338
H 0.2782 0.6272 2.7988
H -0.4896 -0.3832 0.9677
H 2.0455 2.0542 -0.4352
H -2.4252 0.1420 -0.5410
H 0.3118 0.3176 -1.8596
C 1.2954 1.6597 0.2460
H -1.8160 -2.1826 0.1858
N -1.7659 -1.4365 -1.7272
H -0.1800 2.6281 -1.0623
C 1.5202 0.1249 0.4696
C 1.3442 0.8192 2.6560
S 1.5766 2.4353 1.8564
C -1.1683 -2.2592 -0.6990
H 1.8599 0.7984 3.6108
H -2.1338 0.5559 -2.2273
O 1.9277 -0.1298 1.8040
SMILES: C1NC[C@H]2C[C@H]3SCO[C@H]3[C@@H]2N1

24
C7H14N2S
C 1.0395 0.3701 -0.2444
C -0.1507 0.6777 0.6854
C 0.9370 -0.9147 -1.0756
H -1.7486 -0.5432 -3.0696
S 2.5221 0.3132 0.8322
N 0.1290 -0.7982 -2.2782
H 1.1811 1.1960 -0.9438
H 1.6242 1.6189 2.6553
H -1.5801 -0.9087 0.4108
H 0.4720 -0.0400 -2.8535
H 1.9437 -1.2099 -1.3733
C 1.6016 0.5661 2.3772
N -1.8398 0.3365 -1.2017
H -1.6584 -1.6415 -1.6971
C 0.1893 0.1118 2.0611
H -0.2076 1.7673 0.7787
H -1.6153 1.2673 -1.5279
H -2.2802 0.6412 0.8102
C -1.3044 -0.6846 -2.0856
H 2.0743 -0.0173 3.1637
H -0.5234 0.4411 2.8193
H 0.1591 -0.9799 2.0191
C -1.5095 0.1620 0.2021
H 0.5449 -1.7314 -0.4645
SMILES: C1NC[C@H]2CCS[C@H]2CN1